Calculated reaction enthalpies from bond strengths (isolated molecules, 298.15 K, bond dissociation enthalpies in kJ/mol, ±2 kJ/mol)

FC(F)Cc1nnns1 + O (water) → Oc1nnns1 + CC(F)F: ΔH 28.1 kJ/mol
  broken: C-C in FC(F)Cc1nnns1 454.9, O-H in O (water) 496.4
  formed: C-O in Oc1nnns1 484.2, C-H in CC(F)F 439.0

FC(F)N(CCl)C1CO1 + Br (hydrogen bromide) → BrC1CO1 (bromooxirane) + FC(F)NCCl: ΔH 18.8 kJ/mol
  broken: C-N in FC(F)N(CCl)C1CO1 403.3, Br-H in Br (hydrogen bromide) 364.7
  formed: C-Br in BrC1CO1 (bromooxirane) 310.6, N-H in FC(F)NCCl 438.6

FC(F)Nc1cnon1 + [H][H] (hydrogen) → FCF + Nc1cnon1: ΔH -26.4 kJ/mol
  broken: C-N in FC(F)Nc1cnon1 359.6, H-H in [H][H] (hydrogen) 435.4
  formed: C-H in FCF 425.1, N-H in Nc1cnon1 396.3